## Bond dissociation enthalpies (computed, isolated molecules, 298.15 K, ±0.5 kcal/mol)

### CC(=O)Oc1cc(C=O)no1

bond  radicals formed                               bond dissociation enthalpy (kcal/mol)
C-C   methyl radical, [CH3] + O=[C]Oc1cc(C=O)no1    97.1
C-O   acetyl radical, C[C]=O + [O]c1cc(C=O)no1      66.5
C-O   CC([O])=O + O=Cc1c[c]on1                      105.9
C-C   CC(=O)Oc1c[c]no1 + formyl radical, [CH]=O     100.2
C-H   [CH2]C(=O)Oc1cc(C=O)no1 + hydrogen atom, [H]  98.3
C-H   CC(=O)Oc1[c]c(C=O)no1 + hydrogen atom, [H]    123.6
C-H   CC(=O)Oc1cc([C]=O)no1 + hydrogen atom, [H]    92.9

### CC(=O)Oc1cc(F)no1

bond  radicals formed                             bond dissociation enthalpy (kcal/mol)
C-C   methyl radical, [CH3] + O=[C]Oc1cc(F)no1    97.4
C-O   acetyl radical, C[C]=O + [O]c1cc(F)no1      65.7
C-O   CC([O])=O + Fc1c[c]on1                      106.2
C-F   CC(=O)Oc1c[c]no1 + fluorine atom, [F]       127.4
C-H   [CH2]C(=O)Oc1cc(F)no1 + hydrogen atom, [H]  98.3
C-H   CC(=O)Oc1[c]c(F)no1 + hydrogen atom, [H]    123.5

### CC(=O)Oc1cc(P(C)C)no1

bond  radicals formed                                 bond dissociation enthalpy (kcal/mol)
C-C   methyl radical, [CH3] + CP(C)c1cc(O[C]=O)on1    96.3
C-O   acetyl radical, C[C]=O + CP(C)c1cc([O])on1      65.2
C-O   CC([O])=O + CP(C)c1c[c]on1                      104.9
C-P   CC(=O)Oc1c[c]no1 + C[P]C                        90.6
C-P   C[P]c1cc(OC(C)=O)on1 + methyl radical, [CH3]    71.6
C-H   [CH2]C(=O)Oc1cc(P(C)C)no1 + hydrogen atom, [H]  98.2
C-H   CC(=O)Oc1[c]c(P(C)C)no1 + hydrogen atom, [H]    121.8
C-H   [CH2]P(C)c1cc(OC(C)=O)on1 + hydrogen atom, [H]  98.4

### CC(=O)Oc1ccno1

bond  radicals formed                          bond dissociation enthalpy (kcal/mol)
C-C   methyl radical, [CH3] + O=[C]Oc1ccno1    96.6
C-O   acetyl radical, C[C]=O + [O]c1ccno1      65.0
C-O   CC([O])=O + [c]1ccno1                    105.3
C-H   [CH2]C(=O)Oc1ccno1 + hydrogen atom, [H]  98.3
C-H   CC(=O)Oc1[c]cno1 + hydrogen atom, [H]    122.2
C-H   CC(=O)Oc1c[c]no1 + hydrogen atom, [H]    116.4

### CC(=O)Oc1ccon1

bond  radicals formed                          bond dissociation enthalpy (kcal/mol)
C-C   methyl radical, [CH3] + O=[C]Oc1ccon1    94.9
C-O   acetyl radical, C[C]=O + [O]c1ccon1      78.8
C-O   CC([O])=O + [c]1ccon1                    102.5
C-H   [CH2]C(=O)Oc1ccon1 + hydrogen atom, [H]  98.4
C-H   CC(=O)Oc1[c]con1 + hydrogen atom, [H]    121.7
C-H   CC(=O)Oc1c[c]on1 + hydrogen atom, [H]    118.6

### CC(=O)c1cc(-c2ccc([N+](=O)[O-])cc2)on1

bond  radicals formed                                                  bond dissociation enthalpy (kcal/mol)
C-C   methyl radical, [CH3] + O=[C]c1cc(-c2ccc([N+](=O)[O-])cc2)on1    89.4
C-C   acetyl radical, C[C]=O + O=[N+]([O-])c1ccc(-c2c[c]no2)cc1        102.3
C-C   CC(=O)c1c[c]on1 + O=[N+]([O-])c1cc[c]cc1                         126.7
C-H   [CH2]C(=O)c1cc(-c2ccc([N+](=O)[O-])cc2)on1 + hydrogen atom, [H]  95.8
C-H   CC(=O)c1[c]c(-c2ccc([N+](=O)[O-])cc2)on1 + hydrogen atom, [H]    122.6
C-H   CC(=O)c1cc(-c2[c]cc([N+](=O)[O-])cc2)on1 + hydrogen atom, [H]    113.9
C-H   CC(=O)c1cc(-c2c[c]c([N+](=O)[O-])cc2)on1 + hydrogen atom, [H]    115.9
C-N   CC(=O)c1cc(-c2cc[c]cc2)on1 + O=[N+][O-]                          72.8

### CC(=O)c1cc(B(O)O)no1

bond  radicals formed                                bond dissociation enthalpy (kcal/mol)
C-C   methyl radical, [CH3] + O=[C]c1cc(B(O)O)no1    88.5
C-C   acetyl radical, C[C]=O + OB(O)c1c[c]on1        103.2
C-B   CC(=O)c1c[c]no1 + O[B]O                        125.7
B-O   CC(=O)c1cc([B]O)no1 + hydroxyl radical, [OH]   153.5
C-H   [CH2]C(=O)c1cc(B(O)O)no1 + hydrogen atom, [H]  95.9
C-H   CC(=O)c1[c]c(B(O)O)no1 + hydrogen atom, [H]    122.8
O-H   CC(=O)c1cc(B([O])O)no1 + hydrogen atom, [H]    120.5

### CC(=O)c1cc(Br)no1

bond  radicals formed                             bond dissociation enthalpy (kcal/mol)
C-C   methyl radical, [CH3] + O=[C]c1cc(Br)no1    89.2
C-C   acetyl radical, C[C]=O + Brc1c[c]on1        102.9
C-Br  CC(=O)c1c[c]no1 + bromine atom, [Br]        83.2
C-H   [CH2]C(=O)c1cc(Br)no1 + hydrogen atom, [H]  95.8
C-H   CC(=O)c1[c]c(Br)no1 + hydrogen atom, [H]    123.6